# Electron affinities of radicals (calculated, gas phase, 298.15 K, from a machine-learned potential, ±3 kJ/mol)

radical: anion, electron affinity (kJ/mol)
C=CCN[CH]S(C)(=O)=O: C=CCN[CH-]S(C)(=O)=O, 142.4
[CH2]S(=O)(=O)CNCC=C: C=CCNCS([CH2-])(=O)=O, 235.5
[CH2]C(=O)Nc1ncc(S(C)(=O)=O)cc1CCCC1CCCCC1Br: [CH2-]C(=O)Nc1ncc(S(C)(=O)=O)cc1CCCC1CCCCC1Br, 266.7
CC(=O)[N]c1ncc(S(C)(=O)=O)cc1CCCC1CCCCC1Br: CC(=O)[N-]c1ncc(S(C)(=O)=O)cc1CCCC1CCCCC1Br, 336.0
[CH2]S(=O)(=O)c1cnc(NC(C)=O)c(CCCC2CCCCC2Br)c1: [CH2-]S(=O)(=O)c1cnc(NC(C)=O)c(CCCC2CCCCC2Br)c1, 260.8
CO[C](N)C(=O)OCCO: CO[C-](N)C(=O)OCCO, 135.6
COC([NH])C(=O)OCCO: COC([NH-])C(=O)OCCO, 185.4
COC(N)C(=O)OCC[O]: COC(N)C(=O)OCC[O-], 239.7
[C]#Cc1cccc(S(=O)(=O)NCNC(C)=O)c1: [C-]#Cc1cccc(S(=O)(=O)NCNC(C)=O)c1, 378.1
C#Cc1cccc(S(=O)(=O)[N]CNC(C)=O)c1: C#Cc1cccc(S(=O)(=O)[N-]CNC(C)=O)c1, 363.0
C#Cc1cccc(S(=O)(=O)NC[N]C(C)=O)c1: C#Cc1cccc(S(=O)(=O)NC[N-]C(C)=O)c1, 340.9
C#Cc1cccc(S(=O)(=O)NCNC([CH2])=O)c1: C#Cc1cccc(S(=O)(=O)NCNC([CH2-])=O)c1, 219.8